Bond strengths, computed (gas phase, 298.15 K, some bonds left out, from a machine-learned potential, ±0.5 kcal/mol):

CC(=O)OO[N+](=O)[O-]

bond: radicals formed, bond dissociation enthalpy (kcal/mol)
O-O: CC([O])=O + [O][N+](=O)[O-], 30.0
C-H: [CH2]C(=O)OO[N+](=O)[O-] + [H], 99.1
N-O: CC(=O)O[O] + O=[N+][O-], 28.2

CC(C)(C)CC(=O)OO[N+](=O)[O-]

C-C: [CH3] + C[C](C)CC(=O)OO[N+](=O)[O-], 86.7
C-C: C[C](C)C + [CH2]C(=O)OO[N+](=O)[O-], 84.2
O-O: CC(C)(C)CC([O])=O + [O][N+](=O)[O-], 30.4
C-H: [CH2]C(C)(C)CC(=O)OO[N+](=O)[O-] + [H], 102.8
C-H: CC(C)(C)[CH]C(=O)OO[N+](=O)[O-] + [H], 95.0
N-O: CC(C)(C)CC(=O)O[O] + O=[N+][O-], 29.2

COC(=O)CC(=O)OO[N+](=O)[O-]

C-O: [CH3] + [O]C(=O)CC(=O)OO[N+](=O)[O-], 90.4
C-O: C[O] + O=[C]CC(=O)OO[N+](=O)[O-], 101.1
C-C: CO[C]=O + [CH2]C(=O)OO[N+](=O)[O-], 86.7
O-O: COC(=O)CC([O])=O + [O][N+](=O)[O-], 30.5
C-H: [CH2]OC(=O)CC(=O)OO[N+](=O)[O-] + [H], 100.2
C-H: COC(=O)[CH]C(=O)OO[N+](=O)[O-] + [H], 96.6
N-O: COC(=O)CC(=O)O[O] + O=[N+][O-], 27.7

COCC(=O)OO[N+](=O)[O-]

C-O: [CH3] + [O]CC(=O)OO[N+](=O)[O-], 86.3
C-O: C[O] + [CH2]C(=O)OO[N+](=O)[O-], 78.7
O-O: COCC([O])=O + [O][N+](=O)[O-], 30.4
C-H: [CH2]OCC(=O)OO[N+](=O)[O-] + [H], 98.0
C-H: CO[CH]C(=O)OO[N+](=O)[O-] + [H], 87.0
N-O: COCC(=O)O[O] + O=[N+][O-], 28.2

COCCC(=O)OO[N+](=O)[O-]

C-O: [CH3] + [O]CCC(=O)OO[N+](=O)[O-], 85.1
C-O: C[O] + [CH2]CC(=O)OO[N+](=O)[O-], 86.4
C-C: [CH2]OC + [CH2]C(=O)OO[N+](=O)[O-], 83.9
O-O: COCCC([O])=O + [O][N+](=O)[O-], 30.8
C-H: [CH2]OCCC(=O)OO[N+](=O)[O-] + [H], 97.0
C-H: CO[CH]CC(=O)OO[N+](=O)[O-] + [H], 95.6
C-H: COC[CH]C(=O)OO[N+](=O)[O-] + [H], 95.8
N-O: COCCC(=O)O[O] + O=[N+][O-], 29.0

CP(C)CC(=O)OO[N+](=O)[O-]

C-P: [CH3] + C[P]CC(=O)OO[N+](=O)[O-], 75.3
C-P: C[P]C + [CH2]C(=O)OO[N+](=O)[O-], 71.8
O-O: CP(C)CC([O])=O + [O][N+](=O)[O-], 30.3
C-H: [CH2]P(C)CC(=O)OO[N+](=O)[O-] + [H], 98.0
C-H: CP(C)[CH]C(=O)OO[N+](=O)[O-] + [H], 91.8
N-O: CP(C)CC(=O)O[O] + O=[N+][O-], 28.9

CS(=O)CC(=O)OO[N+](=O)[O-]

C-S: [CH3] + O=[S]CC(=O)OO[N+](=O)[O-], 56.0
C-S: C[S]=O + [CH2]C(=O)OO[N+](=O)[O-], 47.3
O-O: CS(=O)CC([O])=O + [O][N+](=O)[O-], 30.8
C-H: [CH2]S(=O)CC(=O)OO[N+](=O)[O-] + [H], 102.2
C-H: CS(=O)[CH]C(=O)OO[N+](=O)[O-] + [H], 94.9
N-O: CS(=O)CC(=O)O[O] + O=[N+][O-], 29.5